## Tautomers, calculated (gas phase, 298.15 K, machine-learned potential, ±0.02 eV)

tautomer A: tautomer B, ΔH (A to B) (eV), ΔG (A to B) (eV), B at equilibrium (%)
- C1=CNC(=Cc2ccccc2)N1: c1ccc(Cc2ncc[nH]2)cc1, -0.965, -0.963, >99
- OC=C(F)CO: O=CC(F)CO, -0.301, -0.292, >99
- N=c1[nH]oc(CCN=O)c1Cl: Nc1noc(CC=NO)c1Cl, -1.451, -1.448, >99
- Nc1noc(CCN=O)c1Cl: Nc1noc(CC=NO)c1Cl, -0.630, -0.621, >99
- N=c1[nH]oc(CC=NO)c1Cl: Nc1noc(CC=NO)c1Cl, -0.840, -0.846, >99
- C=C(O)C(=O)CCc1ccccc1: CC(=O)C(O)C=Cc1ccccc1, 0.151, 0.120, <1
- C=C(O)C(O)C=Cc1ccccc1: CC(=O)C(O)C=Cc1ccccc1, -0.581, -0.606, >99
- CC(O)=C(O)C=Cc1ccccc1: CC(=O)C(O)C=Cc1ccccc1, -0.172, -0.195, >99
- C=C(O)C(O)=CCc1ccccc1: CC(=O)C(O)C=Cc1ccccc1, -0.432, -0.470, >99
- C[Si](C)(C)c1c(O)[nH]c(O)c1Cl: C[Si](C)(C)C1C(=O)NC(=O)C1Cl, -1.348, -1.326, >99
- C[Si](C)(C)C1C(=O)NC(O)=C1Cl: C[Si](C)(C)C1C(=O)NC(=O)C1Cl, -0.894, -0.874, >99
- C[Si](C)(C)C1C(=O)N=C(O)C1Cl: C[Si](C)(C)C1C(=O)NC(=O)C1Cl, -0.689, -0.689, >99
- C[Si](C)(C)C1=C(O)N=C(O)C1Cl: C[Si](C)(C)C1C(=O)NC(=O)C1Cl, -1.312, -1.301, >99
- C#CC1=C(O)OC(F)C1: C#CC1CC(F)OC1=O, -0.680, -0.674, >99
- FC(F)C=C(S)S: FC(F)CC(=S)S, -0.325, -0.303, >99
- CN=C(O)CF: CNC(=O)CF, -0.685, -0.681, >99
- CNC(O)=CF: CNC(=O)CF, -1.193, -1.234, >99